## Geometry, computed (isolated molecules, Å, at the energy minimum)

16
C3H9NO2Si
H -0.4822 -2.3018 2.0425
H 0.4167 2.8041 -0.1200
O -0.5099 -0.9603 0.5521
H 0.6088 -2.6693 0.6604
Si -0.9066 2.1889 -0.3318
N 1.4095 -0.6673 -0.6357
C -0.6826 0.5464 -1.2322
O 1.2557 -1.3042 2.0524
H 1.9157 -1.0564 1.3923
H -1.6668 0.1033 -1.3859
H 1.7669 -0.1759 -1.4461
C 0.1747 -0.4020 -0.4614
H -1.5761 1.9814 0.9618
C 0.2377 -1.9011 1.3390
H -0.2347 0.7408 -2.2063
H -1.7268 3.0734 -1.1811
SMILES: N=C(C[SiH3])OCO

29
C12H14ClNO
H 4.2307 -3.0690 0.2282
H 2.9136 -5.1842 -0.1372
H -1.7115 1.8885 -2.2431
C -2.0387 3.6482 1.1784
H -0.2444 2.6112 1.7081
H -2.1404 4.1474 2.1305
H 3.0422 -2.5540 1.5083
H 0.5720 -2.5334 0.9617
N -1.1350 -0.7100 0.3017
H -0.0070 -2.7977 -0.6795
H 0.5740 1.1809 -1.5915
H 1.7367 -4.6652 1.1496
C 2.1049 -3.1321 -0.4099
H 1.1700 1.4712 0.0255
C -0.0502 -0.2447 -0.1616
H 2.3899 -3.1294 -1.4526
C 3.2173 -3.1045 0.5958
H -1.8156 0.0367 0.4010
O 1.0159 -1.0311 -0.3880
C -0.9772 2.7861 0.9312
Cl -4.3010 4.9418 0.4739
C 0.2833 1.1816 -0.5400
C -1.7996 2.3805 -1.2834
C -0.8417 2.1437 -0.2986
H -3.6078 3.4238 -1.8192
C 0.8318 -2.4242 -0.0925
C 2.4327 -4.3682 0.3790
C -2.9769 3.8666 0.1789
C -2.8680 3.2395 -1.0546
SMILES: N=C(Cc1ccc(Cl)cc1)OCC1CC1